## Proton affinities, calculated (gas phase, 298.15 K, ±0.5 kcal/mol)

### FC(F)c1ocnc1SCc1nnn[nH]1

ion formed,atom,proton affinity (kcal/mol)
FC(F)c1ocnc1SCc1n[nH+]n[nH]1,N,214.8
FC(F)c1ocnc1SCc1[nH]nn[nH+]1,N,214.5
FC(F)c1oc[nH+]c1SCc1nnn[nH]1,N,212.3
FC(F)c1ocnc1[SH+]Cc1nnn[nH]1,S,184.6

### FC(F)n1cnnc1

ion formed,atom,proton affinity (kcal/mol)
FC(F)n1cn[nH+]c1,N,213.9

### FC(F)n1cnnn1

ion formed,atom,proton affinity (kcal/mol)
FC(F)n1c[nH+]nn1,N,197.4
FC(F)n1cn[nH+]n1,N,195.9
FC(F)n1cnn[nH+]1,N,179.6

### FC(F)n1nccn1

ion formed,atom,proton affinity (kcal/mol)
FC(F)n1ncc[nH+]1,N,194.6

### FC(F)n1nnc(Cl)n1

ion formed,atom,proton affinity (kcal/mol)
FC(F)n1n[nH+]c(Cl)n1,N,191.8
FC(F)n1nnc(Cl)[nH+]1,N,179.0
FC(F)n1nc(Cl)n[nH+]1,N,178.5

### FC(F)n1nnnc1Cl

ion formed,atom,proton affinity (kcal/mol)
FC(F)n1nn[nH+]c1Cl,N,195.5
FC(F)n1n[nH+]nc1Cl,N,193.9
FC(F)n1[nH+]nnc1Cl,N,179.5